**Acidities of NC(CO)C[N+](=O)[O-], calculated (gas phase, 298.15 K, from a machine-learned potential, ±1.9 kJ/mol)**

{"ion_formed": "NC([CH-][N+](=O)[O-])CO", "atom": "C", "deprotonation_enthalpy_kj_per_mol": 1444}
{"ion_formed": "NC(C[O-])C[N+](=O)[O-]", "atom": "O", "deprotonation_enthalpy_kj_per_mol": 1501}
{"ion_formed": "[NH-]C(CO)C[N+](=O)[O-]", "atom": "N", "deprotonation_enthalpy_kj_per_mol": 1538}